Calculated positions (Å), relaxed positions (Å), forces (eV/Å, ±0.009) and work on the way back, half of force times distance (eV), distorted molecules. Atoms in the order of the SMILES, hydrogens last

CC(=O)N[C@@H]1CC[C@@H](c2ccc(N)cc2)C1=O

atom x y z x0 y0 z0 Fx Fy Fz work
C1 2.276 4.241 -2.670 2.276 4.241 -2.670 -0.008 0.013 -0.035 0.000
C2 1.326 3.073 -2.588 1.326 3.073 -2.588 0.002 0.003 -0.033 0.000
O3 0.818 2.572 -3.576 0.818 2.572 -3.576 -0.002 0.001 0.006 0.000
N4 1.035 2.635 -1.334 1.035 2.635 -1.334 0.016 -0.056 0.024 0.000
C5 0.232 1.463 -1.143 0.232 1.463 -1.143 -0.073 0.243 0.107 0.000
C6 -1.274 1.569 -1.366 -1.274 1.569 -1.366 -1.094 2.616 1.516 0.000
C7 -1.787 0.309 -0.660 -1.787 0.309 -0.660 -0.076 0.163 0.110 0.000
C8 -0.961 0.223 0.636 -0.961 0.223 0.636 -0.027 -0.014 0.036 0.000
C9 -0.707 -1.155 1.179 -0.707 -1.155 1.179 0.028 -0.004 -0.038 0.000
C10 -1.151 -1.529 2.443 -1.151 -1.529 2.443 -0.015 0.007 0.017 0.000
C11 -0.914 -2.802 2.945 -0.914 -2.802 2.945 0.007 -0.004 -0.003 0.000
C12 -0.212 -3.740 2.190 -0.212 -3.740 2.190 -0.014 -0.004 0.017 0.000
N13 -0.020 -5.040 2.663 -0.020 -5.040 2.663 -0.007 0.013 0.008 0.000
C14 0.240 -3.372 0.921 0.240 -3.372 0.921 0.008 0.006 -0.022 0.000
C15 -0.005 -2.100 0.428 -0.005 -2.100 0.428 -0.012 -0.016 0.015 0.000
C16 0.317 0.989 0.297 0.317 0.989 0.297 0.006 0.014 0.017 0.000
O17 1.212 1.267 1.056 1.212 1.267 1.056 -0.010 -0.001 -0.015 0.000
H18 2.964 4.073 -3.494 2.964 4.073 -3.494 -0.009 -0.003 0.013 0.000
H19 1.701 5.139 -2.890 1.701 5.139 -2.890 0.005 -0.014 0.003 0.000
H20 2.832 4.399 -1.750 2.832 4.399 -1.750 0.011 0.004 0.025 0.000
H21 1.616 2.906 -0.556 1.616 2.906 -0.556 -0.011 0.000 -0.003 0.000
H22 0.601 0.647 -1.779 0.601 0.647 -1.779 -0.037 -0.011 -0.039 0.000
H23 -1.722 2.649 -0.774 -1.648 2.469 -0.872 1.337 -3.154 -1.735 0.418
H24 -1.528 1.619 -2.420 -1.528 1.619 -2.420 -0.083 0.187 0.084 0.000
H25 -1.588 -0.568 -1.280 -1.588 -0.568 -1.280 0.021 0.022 -0.032 0.000
H26 -2.857 0.334 -0.463 -2.857 0.334 -0.463 0.021 -0.011 -0.011 0.000
H27 -1.448 0.819 1.415 -1.448 0.819 1.415 0.005 -0.001 -0.024 0.000
H28 -1.690 -0.813 3.050 -1.690 -0.813 3.050 0.000 -0.001 0.004 0.000
H29 -1.276 -3.070 3.929 -1.276 -3.070 3.929 0.000 0.001 0.001 0.000
H30 -0.028 -5.118 3.667 -0.028 -5.118 3.667 0.002 -0.003 -0.007 0.000
H31 0.778 -5.508 2.269 0.778 -5.508 2.269 0.009 -0.009 -0.002 0.000
H32 0.785 -4.089 0.319 0.785 -4.089 0.319 -0.003 0.004 0.003 0.000
H33 0.361 -1.844 -0.559 0.361 -1.844 -0.559 0.003 0.006 -0.005 0.000

Sum of the work: 0.418 eV. Energy above the relaxed shape: 0.513 eV

C=C[C@@H]([SiH3])N/C=C\c1ccc(C#N)cc1

atom x y z x0 y0 z0 Fx Fy Fz work
C1 2.998 -3.362 1.055 3.113 -3.387 1.063 1.924 3.032 2.290 0.082
C2 2.384 -2.220 1.464 2.443 -2.278 1.374 -3.326 -7.298 -3.816 0.285
C3 0.917 -2.137 1.168 0.974 -2.087 1.156 -0.115 1.011 0.502 0.019
Si4 -0.009 -2.233 2.871 0.103 -2.196 2.832 2.870 -0.026 0.057 0.159
N5 0.614 -0.779 0.632 0.701 -0.779 0.559 7.420 -1.364 -1.654 0.383
C6 1.169 -0.416 -0.643 1.200 -0.539 -0.710 2.751 -5.751 3.757 0.270
C7 0.781 0.366 -1.555 0.765 0.365 -1.610 -1.542 3.522 -4.122 0.124
C8 -0.324 1.263 -1.441 -0.349 1.298 -1.457 -2.528 3.143 -0.775 0.093
C9 -1.057 1.838 -2.495 -1.052 1.713 -2.598 3.971 -6.132 -4.619 0.631
C10 -2.149 2.602 -2.466 -2.118 2.591 -2.508 -1.676 2.211 -3.374 0.033
C11 -2.565 3.064 -1.271 -2.505 3.087 -1.260 0.754 2.157 2.907 0.063
C12 -3.585 4.123 -1.183 -3.611 3.993 -1.158 30.273 -21.248 -1.192 0.973
N13 -4.417 4.647 -1.149 -4.505 4.726 -1.076 -30.108 19.852 1.269 2.155
C14 -1.700 2.743 -0.109 -1.803 2.708 -0.117 -6.422 3.263 -2.489 0.284
C15 -0.749 1.912 -0.268 -0.737 1.827 -0.218 6.565 -4.809 2.438 0.305
H16 2.600 -4.157 0.575 2.622 -4.223 0.581 -1.879 -2.107 -1.277 0.045
H17 4.038 -3.521 1.289 4.164 -3.489 1.288 0.365 0.244 -0.031 0.027
H18 2.887 -1.450 1.719 2.956 -1.445 1.846 3.130 5.121 2.375 0.272
H19 0.611 -2.974 0.498 0.604 -2.908 0.527 0.186 0.547 0.292 0.022
H20 -1.318 -1.780 2.647 -1.284 -1.707 2.677 -1.550 0.403 -0.019 -0.012
H21 0.805 -1.207 3.732 0.811 -1.349 3.810 -0.884 -1.032 -0.494 0.051
H22 0.086 -3.664 3.355 0.099 -3.599 3.280 -0.155 0.735 -0.054 0.025
H23 -0.266 -0.637 0.707 -0.245 -0.455 0.693 -7.336 1.763 0.342 0.081
H24 2.044 -1.051 -0.972 2.046 -1.163 -0.967 -0.890 0.578 1.064 -0.031
H25 1.305 0.385 -2.529 1.270 0.370 -2.565 -0.263 -0.077 0.772 -0.009
H26 -0.769 1.269 -3.597 -0.755 1.332 -3.565 -0.757 2.045 2.831 0.104
H27 -2.524 2.978 -3.513 -2.655 2.895 -3.394 0.235 -0.808 2.458 0.164
H28 -2.030 3.078 0.823 -2.086 3.115 0.844 -0.060 0.714 1.273 0.028
H29 -0.093 1.673 0.622 -0.169 1.589 0.671 -0.951 0.310 -0.711 0.006

Sum of the work: 6.633 eV. Energy above the relaxed shape: 6.233 eV

CC(C)/C=C/OCC(F)F

atom x y z x0 y0 z0 Fx Fy Fz work
C1 -1.179 1.121 2.323 -1.162 1.123 2.281 -1.240 -0.284 -1.681 0.024
C2 -0.105 1.444 1.249 -0.031 1.441 1.313 3.093 0.364 3.130 0.214
C3 -0.294 2.808 0.566 -0.311 2.752 0.579 -2.925 -1.945 -0.960 0.073
C4 0.227 0.356 0.304 0.245 0.348 0.317 -1.193 -1.537 0.133 -0.004
C5 -0.400 -0.854 0.270 -0.436 -0.797 0.246 0.411 5.012 1.569 0.117
O6 -0.345 -1.743 -0.624 -0.243 -1.815 -0.637 2.802 -4.097 -5.077 0.323
C7 0.826 -1.666 -1.648 0.785 -1.634 -1.578 -1.803 1.250 3.878 0.193
C8 0.839 -2.889 -2.448 0.821 -2.878 -2.423 -2.252 -0.505 2.925 0.054
F9 1.653 -2.646 -3.390 1.686 -2.676 -3.450 2.965 -0.175 -3.294 0.150
F10 1.213 -3.974 -1.704 1.284 -3.925 -1.703 0.397 0.275 -0.277 0.021
H11 -1.336 2.017 2.933 -1.290 1.945 2.985 0.188 -0.412 0.214 0.025
H12 -2.146 1.006 1.725 -2.105 0.992 1.748 0.875 -0.123 0.964 0.030
H13 -1.014 0.177 2.931 -0.962 0.218 2.853 0.013 1.341 -0.769 0.058
H14 0.884 1.554 1.903 0.882 1.583 1.900 -1.574 0.017 -1.094 0.003
H15 0.476 3.047 -0.142 0.498 3.002 -0.107 0.367 0.035 -0.245 -0.001
H16 -1.302 2.658 -0.001 -1.230 2.669 -0.002 1.635 0.677 0.576 0.062
H17 -0.451 3.598 1.264 -0.424 3.576 1.284 0.087 0.550 0.557 0.001
H18 1.006 0.539 -0.390 1.051 0.543 -0.380 0.641 0.309 -0.594 0.012
H19 -1.212 -1.047 0.900 -1.246 -1.041 0.916 -1.008 -0.212 1.231 0.026
H20 0.670 -0.760 -2.210 0.584 -0.772 -2.220 -0.158 0.055 -0.497 0.009
H21 1.750 -1.563 -1.079 1.756 -1.505 -1.093 -0.014 -0.077 0.069 -0.003
H22 -0.127 -3.101 -2.801 -0.152 -3.148 -2.831 -1.307 -0.517 -0.759 0.040

Sum of the work: 1.428 eV. Energy above the relaxed shape: 1.462 eV